## Enthalpies of homolysis of O=C(O)CCc1cccc(F)c1, computed (gas phase, 298.15 K, ±0.5 kcal/mol)

{"bond": "C-F", "radicals_formed": "O=C(O)CCc1c[c]ccc1 + [F]", "enthalpy_of_homolysis_kcal_per_mol": 126.5}
{"bond": "C-H", "radicals_formed": "O=C(O)CCc1cc[c]c(F)c1 + [H]", "enthalpy_of_homolysis_kcal_per_mol": 115.4}
{"bond": "C-H", "radicals_formed": "O=C(O)CCc1[c]c(F)ccc1 + [H]", "enthalpy_of_homolysis_kcal_per_mol": 114.9}
{"bond": "C-H", "radicals_formed": "O=C(O)CCc1[c]ccc(F)c1 + [H]", "enthalpy_of_homolysis_kcal_per_mol": 113.3}
{"bond": "C-H", "radicals_formed": "O=C(O)CCc1c[c]cc(F)c1 + [H]", "enthalpy_of_homolysis_kcal_per_mol": 112.9}
{"bond": "O-H", "radicals_formed": "[O]C(=O)CCc1cccc(F)c1 + [H]", "enthalpy_of_homolysis_kcal_per_mol": 110.0}
{"bond": "C-O", "radicals_formed": "O=[C]CCc1cccc(F)c1 + [OH]", "enthalpy_of_homolysis_kcal_per_mol": 109.5}
{"bond": "C-C", "radicals_formed": "[CH2]CC(=O)O + Fc1c[c]ccc1", "enthalpy_of_homolysis_kcal_per_mol": 103.3}
{"bond": "C-H", "radicals_formed": "O=C(O)[CH]Cc1cccc(F)c1 + [H]", "enthalpy_of_homolysis_kcal_per_mol": 94.3}
{"bond": "C-C", "radicals_formed": "O=[C]O + [CH2]Cc1cccc(F)c1", "enthalpy_of_homolysis_kcal_per_mol": 93.6}
{"bond": "C-H", "radicals_formed": "O=C(O)C[CH]c1cccc(F)c1 + [H]", "enthalpy_of_homolysis_kcal_per_mol": 89.4}
{"bond": "C-C", "radicals_formed": "[CH2]C(=O)O + [CH2]c1cccc(F)c1", "enthalpy_of_homolysis_kcal_per_mol": 74.3}